Computed isomers (isolated molecules, 298.15 K)

**C11H18N3O5P (±0.3 kcal/mol)**

| isomer | ΔH relative to the lowest isomer listed (kcal/mol) |
| --- | --- |
| C#C[C@H]1[C@H](CO)[C@@H]([N+](=O)[O-])CN(P(C)C)[C@@]1(C)[N+](=O)[O-] | 1.7 |
| C#C[C@H]1[C@@H](CO)[C@H]([N+](=O)[O-])CN(P(C)C)[C@]1(C)[N+](=O)[O-] | 0.0 |
| C#C[C@H]1[C@H](CO)[C@H]([N+](=O)[O-])CN(P(C)C)[C@@]1(C)[N+](=O)[O-] | 1.6 |
| C#C[C@H]1[C@@H](CO)[C@H]([N+](=O)[O-])CN(P(C)C)[C@@]1(C)[N+](=O)[O-] | 3.0 |

**C9H15NO (±0.2 kcal/mol)**

| isomer | ΔH relative to the lowest isomer listed (kcal/mol) |
| --- | --- |
| CO/N=C/[C@H]1CCC[C@@H]2C[C@H]21 | 28.9 |
| CO/N=C/[C@H]1CCC[C@@H]2C[C@@H]21 | 0.6 |
| CO/N=C/[C@H]1CCC[C@H]2C[C@H]21 | 0.0 |
| CO/N=C/[C@H]1CCC[C@H]2C[C@@H]21 | 29.2 |

**C7H12F2N2 (±0.2 kcal/mol)**

| isomer | ΔH relative to the lowest isomer listed (kcal/mol) |
| --- | --- |
| C=C[C@H](N/C=C/CN)C(F)F | 1.1 |
| C=C[C@H](N/C=C\CN)C(F)F | 0.0 |

**C8H9FO2 (±0.2 kcal/mol)**

| isomer | ΔH relative to the lowest isomer listed (kcal/mol) |
| --- | --- |
| C=C/C=C(\CF)C(=O)C(C)=O | 0.0 |
| C=C/C=C(/CF)C(=O)C(C)=O | 0.5 |

**C7H13ClNO2PS2 (±0.2 kcal/mol)**

| isomer | ΔH relative to the lowest isomer listed (kcal/mol) |
| --- | --- |
| CP(C)[C@H]1CCS[C@]1(Cl)SC[N+](=O)[O-] | 0.0 |
| CP(C)[C@H]1CCS[C@@]1(Cl)SC[N+](=O)[O-] | 2.5 |

**C9H14O3S (±0.2 kcal/mol)**

| isomer | ΔH relative to the lowest isomer listed (kcal/mol) |
| --- | --- |
| C=C[C@H](OC(C)=O)S/C=C\COC | 0.0 |
| C=C[C@H](OC(C)=O)S/C=C/COC | 0.2 |

**C15H25NO3S (±0.3 kcal/mol)**

| isomer | ΔH relative to the lowest isomer listed (kcal/mol) |
| --- | --- |
| C[C@H]1CC[C@]2(C)S[C@H](C(C)(C)C)[C@H](C=O)[C@@]2([N+](=O)[O-])C1 | 13.2 |
| C[C@H]1CC[C@]2(C)S[C@H](C(C)(C)C)[C@@H](C=O)[C@]2([N+](=O)[O-])C1 | 0.0 |
| C[C@H]1CC[C@]2(C)S[C@H](C(C)(C)C)[C@@H](C=O)[C@@]2([N+](=O)[O-])C1 | 6.7 |
| C[C@H]1CC[C@]2(C)S[C@H](C(C)(C)C)[C@H](C=O)[C@]2([N+](=O)[O-])C1 | 9.8 |

**C5H8N6O2 (±0.6 kcal/mol)**

| isomer | ΔH relative to the lowest isomer listed (kcal/mol) |
| --- | --- |
| CO[C@]1(NO)Nc2cnnnc2N1 | 0.0 |
| O/N=C\NNc1cncnc1NO | 14.4 |
| CNc1nncnc1NC[N+](=O)[O-] | 1.6 |